Calculated positions (Å), relaxed molecules. Atoms in the order of the SMILES, hydrogens last

atom,x (Å),y (Å),z (Å)
C1,0.576,-1.683,3.760
C2,-0.051,-1.524,2.743
C3,-0.782,-1.335,1.494
C4,0.138,-0.871,0.350
C5,0.702,0.504,0.648
C6,-0.063,1.651,0.436
C7,0.439,2.907,0.758
C8,1.717,3.032,1.292
C9,2.489,1.896,1.501
C10,1.982,0.640,1.181
C11,-0.544,-0.910,-1.002
C12,-1.929,-0.918,-1.159
C13,-2.501,-0.920,-2.430
C14,-1.697,-0.916,-3.559
C15,-0.312,-0.911,-3.415
C16,0.254,-0.906,-2.148
H17,1.121,-1.819,4.662
H18,-1.571,-0.597,1.656
H19,-1.265,-2.273,1.215
H20,0.977,-1.568,0.313
H21,-1.052,1.562,0.004
H22,-0.166,3.786,0.586
H23,2.109,4.009,1.539
H24,3.484,1.984,1.913
H25,2.581,-0.244,1.355
H26,-2.577,-0.926,-0.293
H27,-3.578,-0.926,-2.529
H28,-2.140,-0.920,-4.545
H29,0.325,-0.911,-4.288
H30,1.332,-0.893,-2.039

SMILES: C#CCC(c1ccccc1)c1ccccc1

atom,x (Å),y (Å),z (Å)
C1,1.098,1.309,2.740
C2,-0.006,0.944,1.788
O3,-1.168,1.170,2.033
C4,0.394,0.216,0.500
C5,-0.826,-0.126,-0.360
S6,-0.694,-1.826,-0.931
C7,-1.921,-1.726,-2.228
O8,0.638,-1.922,-1.615
C9,1.415,1.023,-0.308
O10,1.728,2.146,-0.016
O11,1.908,0.411,-1.378
H12,1.918,0.594,2.694
H13,1.493,2.279,2.444
H14,0.695,1.367,3.746
H15,0.898,-0.706,0.815
H16,-0.904,0.526,-1.231
H17,-1.733,-0.035,0.239
H18,-2.885,-1.486,-1.784
H19,-1.961,-2.699,-2.710
H20,-1.610,-0.963,-2.939
H21,1.524,-0.490,-1.497

SMILES: CC(=O)[C@@H](C[S@@](C)=O)C(=O)O